## Enthalpies of homolysis (calculated, gas phase, 298.15 K, some bonds left out, ±2 kJ/mol)

### O=[N+]([O-])c1cc(Cl)[nH]n1

bond,radicals formed,enthalpy of homolysis (kJ/mol)
C-Cl,O=[N+]([O-])c1c[c][nH]n1 + chlorine atom ([Cl]),418.9
C-H,O=[N+]([O-])c1[c]c(Cl)[nH]n1 + hydrogen atom ([H]),519.4
N-H,O=[N+]([O-])C1=N[N]C(Cl)=C1 + hydrogen atom ([H]),448.7
C-N,O=[N+][O-] + Clc1c[c]n[nH]1,304.9

### O=C(O)OCc1ccc([N+](=O)[O-])cc1

bond,radicals formed,enthalpy of homolysis (kJ/mol)
C-O,O=[C]OCc1ccc([N+](=O)[O-])cc1 + hydroxyl radical ([OH]),469.0
C-O,O=[C]O + [O]Cc1ccc([N+](=O)[O-])cc1,424.2
C-O,[O]C(=O)O + [CH2]c1ccc([N+](=O)[O-])cc1,316.9
C-C,[CH2]OC(=O)O + O=[N+]([O-])c1cc[c]cc1,429.8
O-H,[O]C(=O)OCc1ccc([N+](=O)[O-])cc1 + hydrogen atom ([H]),464.1
C-H,O=C(O)O[CH]c1ccc([N+](=O)[O-])cc1 + hydrogen atom ([H]),357.8
C-H,O=C(O)OCc1[c]cc([N+](=O)[O-])cc1 + hydrogen atom ([H]),475.9
C-H,O=C(O)OCc1c[c]c([N+](=O)[O-])cc1 + hydrogen atom ([H]),484.0
C-N,O=C(O)OCc1cc[c]cc1 + O=[N+][O-],306.4

### CC(C)C(C#N)NC(=O)c1ccccc1

bond,radicals formed,enthalpy of homolysis (kJ/mol)
C-C,methyl radical ([CH3]) + C[CH]C(C#N)NC(=O)c1ccccc1,379.1
C-C,isopropyl radical (C[CH]C) + N#C[CH]NC(=O)c1ccccc1,313.6
C-C,CC(C)[CH]NC(=O)c1ccccc1 + [C]#N,468.6
C-N,CC(C)[CH]C#N + [NH]C(=O)c1ccccc1,358.1
C-N,CC(C)C([NH])C#N + O=[C]c1ccccc1,404.5
C-C,CC(C)C(C#N)N[C]=O + phenyl radical ([c]1ccccc1),428.9
C-H,[CH2]C(C)C(C#N)NC(=O)c1ccccc1 + hydrogen atom ([H]),427.3
C-H,C[C](C)C(C#N)NC(=O)c1ccccc1 + hydrogen atom ([H]),412.6
C-H,CC(C)[C](C#N)NC(=O)c1ccccc1 + hydrogen atom ([H]),364.9
N-H,CC(C)C(C#N)[N]C(=O)c1ccccc1 + hydrogen atom ([H]),447.9
C-H,CC(C)C(C#N)NC(=O)c1[c]cccc1 + hydrogen atom ([H]),463.8
C-H,CC(C)C(C#N)NC(=O)c1c[c]ccc1 + hydrogen atom ([H]),473.0
C-H,CC(C)C(C#N)NC(=O)c1cc[c]cc1 + hydrogen atom ([H]),472.7

### CCC(=O)c1cccc(OC(C)=O)c1

bond,radicals formed,enthalpy of homolysis (kJ/mol)
C-C,methyl radical ([CH3]) + [CH2]C(=O)c1cccc(OC(C)=O)c1,354.2
C-C,ethyl radical ([CH2]C) + CC(=O)Oc1cccc([C]=O)c1,353.6
C-C,CC[C]=O + CC(=O)Oc1c[c]ccc1,410.3
C-O,CCC(=O)c1c[c]ccc1 + CC([O])=O,418.1
C-O,CCC(=O)c1cccc([O])c1 + acetyl radical (C[C]=O),320.7
C-C,CCC(=O)c1cccc(O[C]=O)c1 + methyl radical ([CH3]),391.2
C-H,[CH2]CC(=O)c1cccc(OC(C)=O)c1 + hydrogen atom ([H]),426.8
C-H,C[CH]C(=O)c1cccc(OC(C)=O)c1 + hydrogen atom ([H]),382.1
C-H,CCC(=O)c1[c]ccc(OC(C)=O)c1 + hydrogen atom ([H]),470.4
C-H,CCC(=O)c1c[c]cc(OC(C)=O)c1 + hydrogen atom ([H]),472.5
C-H,CCC(=O)c1cc[c]c(OC(C)=O)c1 + hydrogen atom ([H]),476.1
C-H,[CH2]C(=O)Oc1cccc(C(=O)CC)c1 + hydrogen atom ([H]),411.9
C-H,CCC(=O)c1[c]c(OC(C)=O)ccc1 + hydrogen atom ([H]),469.1

### mercaptocyclohexane (SC1CCCCC1)

bond,radicals formed,enthalpy of homolysis (kJ/mol)
C-S,sulfanyl radical ([SH]) + [CH]1CCCCC1,314.4
S-H,[S]C1CCCCC1 + hydrogen atom ([H]),367.1
C-H,S[C]1CCCCC1 + hydrogen atom ([H]),390.2
C-H,SC1[CH]CCCC1 + hydrogen atom ([H]),413.5
C-H,SC1C[CH]CCC1 + hydrogen atom ([H]),414.1
C-H,SC1CC[CH]CC1 + hydrogen atom ([H]),414.9

### C=CCOC(=O)C(O)C(C)(C)C

bond,radicals formed,enthalpy of homolysis (kJ/mol)
C-C,vinyl radical ([CH]=C) + [CH2]OC(=O)C(O)C(C)(C)C,419.0
C-O,C=CC[O] + CC(C)(C)C(O)[C]=O,420.5
C-C,C=CCO[C]=O + CC(C)(C)[CH]O,377.7
C-O,C=CCOC(=O)[CH]C(C)(C)C + hydroxyl radical ([OH]),379.3
C-C,C=CCOC(=O)[CH]O + tert-butyl radical (C[C](C)C),304.0
C-C,C=CCOC(=O)C(O)[C](C)C + methyl radical ([CH3]),363.0
C-H,[CH]=CCOC(=O)C(O)C(C)(C)C + hydrogen atom ([H]),469.3
C-H,C=[C]COC(=O)C(O)C(C)(C)C + hydrogen atom ([H]),458.9
C-H,C=C[CH]OC(=O)C(O)C(C)(C)C + hydrogen atom ([H]),350.0
C-H,C=CCOC(=O)[C](O)C(C)(C)C + hydrogen atom ([H]),358.4
O-H,C=CCOC(=O)C([O])C(C)(C)C + hydrogen atom ([H]),456.4
C-H,[CH2]C(C)(C)C(O)C(=O)OCC=C + hydrogen atom ([H]),426.8